Calculated forces (±0.00018 hartree/bohr), one bond to hydrogen stretched or pressed. Atoms in the order of the SMILES, hydrogens last

molecule	bond	relaxed length (bohr)	length (bohr)	force on H, away from its neighbour (hartree/bohr)	energy above the relaxed shape (hartree)
C=C/C=C(\C(N)=O)C(=O)S(C)(=O)=O	C11–H22	2.056	1.811	0.1256	0.0136
C=CCC(=O)C(=O)Cc1ccc(N)cc1	C8–H22	2.055	2.261	-0.0519	0.0060